Conformers, calculated (gas phase, atoms numbered as in the SMILES, hydrogens last, machine-learned potential, ±0.004 eV)

O=C(Oc1cnoc1)[C@@H]1[C@@H]2CCCN[C@H]2[C@H]2CCOC[C@@H]21

conformer  shape                                                 relative energy (eV)
1          O1-C2-O3-C4 -2°; C2-O3-C4-C5 -176°; O1-C2-C9-C10 83°  0.000
2          O1-C2-O3-C4 2°; C2-O3-C4-C5 179°; O1-C2-C9-C10 30°    0.007
3          O1-C2-O3-C4 3°; C2-O3-C4-C5 -13°; O1-C2-C9-C10 24°    0.038
4          O1-C2-O3-C4 1°; C2-O3-C4-C5 178°; O1-C2-C9-C10 -105°  0.045

O=C(Oc1cnoc1)[C@@H]1[C@@H]2COCC[C@@H]2[C@@H]2NCCC[C@H]21

conformer  shape                                                  relative energy (eV)
1          O1-C2-O3-C4 -2°; C2-O3-C4-C5 -178°; O1-C2-C9-C10 104°  0.000
2          O1-C2-O3-C4 1°; C2-O3-C4-C5 -179°; O1-C2-C9-C10 -78°   0.050
3          O1-C2-O3-C4 -4°; C2-O3-C4-C5 28°; O1-C2-C9-C10 104°    0.065

C#CCC[C@@H](OC)C(=O)O

conformer  shape                                                                                                                       relative energy (eV)
1          C2-C3-C4-C5 61°; C3-C4-C5-O6 60°; C4-C5-O6-C7 -168°; C4-C5-C8-O9 83°; C5-C8-O10-H20 177°                                    0.000
2          C2-C3-C4-C5 179°; C3-C4-C5-O6 61°; C4-C5-O6-C7 -169°; C4-C5-C8-O9 -107°; C5-C8-O10-H20 -178°                                0.012
3          C2-C3-C4-C5 -180°; C3-C4-C5-O6 65°; C4-C5-O6-C7 -157°; C4-C5-C8-O9 78°; C5-C8-O10-H20 -3°; hydrogen bond O10-H···O6 2.00 Å  0.027
4          C2-C3-C4-C5 78°; C3-C4-C5-O6 -56°; C4-C5-O6-C7 -72°; C4-C5-C8-O9 50°; C5-C8-O10-H20 1°; hydrogen bond O10-H···O6 1.87 Å     0.033
5          C2-C3-C4-C5 -76°; C3-C4-C5-O6 -58°; C4-C5-O6-C7 -164°; C4-C5-C8-O9 -118°; C5-C8-O10-H20 -178°                               0.046